**Bonds broken and formed, calculated (isolated molecules, 298.15 K, bond dissociation enthalpies in kcal/mol, ±0.6 kcal/mol)**

CC(C)(C)c1csc(S(C)(=O)=O)n1 + hydrogen ([H][H]) → isobutane (CC(C)C) + CS(=O)(=O)c1nccs1
Broken: C-C in CC(C)(C)c1csc(S(C)(=O)=O)n1 105.3, H-H in hydrogen ([H][H]) 104.1
Formed: C-H in isobutane (CC(C)C) 96.8, C-H in CS(=O)(=O)c1nccs1 114.3
ΔH = 209.4 - 211.1 = -1.7 kcal/mol